Distorted molecules, computed positions (Å), relaxed positions (Å), forces (kJ/mol/Å, ±0.9) and work on the way back, half of force times distance (kJ/mol). Atoms in the order of the SMILES, hydrogens last

# CN(/C=C\[C@H]1CO1)C[C@H]1CO1

{"atoms": ["C", "N", "C", "C", "C", "C", "O", "C", "C", "C", "O", "H", "H", "H", "H", "H", "H", "H", "H", "H", "H", "H", "H", "H"],
 "positions": [[0.634, -2.057, -1.503], [0.126, -0.882, -0.815], [-0.769, -0.17, -1.611], [-1.23, 1.115, -1.528], [-0.806, 1.973, -0.375], [-1.433, 3.264, -0.075], [-1.539, 2.155, 0.875], [-0.032, -0.839, 0.593], [1.286, -0.652, 1.285], [1.636, -1.23, 2.567], [2.147, -1.743, 1.335], [1.483, -2.441, -0.981], [-0.136, -2.844, -1.441], [0.903, -1.926, -2.468], [-1.134, -0.647, -2.511], [-2.047, 1.471, -2.091], [0.284, 1.923, -0.121], [-2.305, 3.591, -0.61], [-0.855, 3.977, 0.381], [-0.748, -0.106, 0.771], [-0.359, -1.836, 0.891], [1.771, 0.317, 0.98], [0.813, -1.837, 2.985], [2.24, -0.768, 3.301]],
 "relaxed_positions": [[0.617, -2.067, -1.463], [0.157, -0.809, -0.899], [-0.777, -0.121, -1.654], [-1.268, 1.108, -1.411], [-0.774, 1.992, -0.343], [-1.412, 3.271, -0.038], [-1.586, 2.165, 0.849], [0.001, -0.852, 0.55], [1.297, -0.621, 1.268], [1.562, -1.241, 2.563], [2.177, -1.748, 1.375], [1.504, -2.397, -0.93], [-0.146, -2.851, -1.385], [0.875, -1.925, -2.509], [-1.107, -0.642, -2.548], [-2.035, 1.483, -2.072], [0.281, 1.897, -0.11], [-2.299, 3.553, -0.591], [-0.82, 4.087, 0.357], [-0.72, -0.101, 0.86], [-0.388, -1.834, 0.85], [1.809, 0.304, 1.027], [0.814, -1.89, 2.999], [2.238, -0.759, 3.256]],
 "forces": [[-143.8, -127.6, 375.0], [-28.4, 137.5, -291.7], [-45.7, 104.1, -66.9], [101.0, -80.5, 291.3], [144.0, 59.3, -0.2], [-30.0, -194.6, 20.3], [-86.3, -24.4, -113.9], [142.7, -227.0, 11.3], [20.3, 292.2, -68.0], [-228.4, -95.0, -4.2], [77.0, -71.7, 24.6], [57.5, -14.1, 39.3], [13.6, -7.5, -22.2], [58.9, 96.3, -285.9], [26.7, -63.1, -2.1], [-53.1, 3.1, -86.2], [-89.1, -7.4, -49.9], [-40.1, -16.5, 3.8], [122.3, 190.8, 45.6], [-101.4, 107.8, 93.8], [-55.4, -10.8, 40.9], [-24.1, -95.9, 36.3], [66.7, 6.2, -4.9], [95.0, 38.8, 13.9]],
 "work": [[9.4], [16.8], [4.2], [15.4], [2.9], [-0.6], [3.4], [3.6], [5.2], [9.0], [1.8], [1.3], [-0.7], [5.1], [0.2], [-1.1], [0.0], [0.2], [12.1], [3.0], [0.0], [1.0], [-0.2], [-0.2]]}

Sum of the work: 91.7 kJ/mol. Energy above the relaxed shape: 91.4 kJ/mol

# O=[N+]([O-])c1ccc([C@H](Br)CBr)cc1

{"atoms": ["O", "N", "O", "C", "C", "C", "C", "C", "Br", "C", "Br", "C", "C", "H", "H", "H", "H", "H", "H", "H"],
 "positions": [[-3.767, 0.615, -1.785], [-3.277, -0.479, -1.575], [-3.652, -1.755, -1.945], [-1.913, -0.332, -0.688], [-1.482, 0.942, -0.359], [-0.42, 0.823, 0.185], [0.51, -0.201, 0.662], [1.995, 0.113, 1.295], [1.498, 0.278, 3.078], [2.747, 0.964, 0.469], [3.072, 0.561, -1.277], [0.015, -1.446, -0.078], [-1.08, -1.72, -0.639], [-2.033, 1.873, -0.564], [0.009, 1.807, 0.708], [2.377, -0.972, 1.129], [2.335, 2.112, 0.38], [3.725, 1.169, 1.246], [0.523, -2.402, 0.323], [-1.569, -2.28, -1.033]],
 "relaxed_positions": [[-3.861, 0.547, -1.632], [-3.214, -0.475, -1.465], [-3.564, -1.59, -1.825], [-1.92, -0.357, -0.782], [-1.508, 0.894, -0.345], [-0.286, 0.998, 0.299], [0.512, -0.131, 0.494], [1.847, -0.029, 1.167], [1.601, 0.47, 3.055], [2.788, 0.997, 0.58], [3.218, 0.512, -1.254], [0.068, -1.371, 0.046], [-1.156, -1.496, -0.598], [-2.138, 1.752, -0.51], [0.041, 1.962, 0.663], [2.328, -1.001, 1.203], [2.346, 1.988, 0.545], [3.726, 1.025, 1.121], [0.685, -2.247, 0.193], [-1.517, -2.447, -0.955]],
 "forces": [[-81.1, -170.8, -67.2], [162.3, -267.1, 98.5], [106.5, 543.4, 121.5], [-177.6, -414.4, -328.3], [-1165.5, -111.1, -620.0], [1628.8, 318.7, 1083.3], [-320.3, -53.8, -495.1], [-521.3, -672.7, -249.0], [67.2, 93.7, 153.3], [308.9, 741.5, 348.4], [53.7, -107.0, -149.1], [848.1, -180.7, 700.1], [114.3, 1764.4, 510.8], [24.2, -76.3, 15.5], [-83.6, -124.1, -131.0], [1.9, 166.6, 75.7], [56.2, -273.4, 61.3], [-168.5, -49.6, -265.6], [24.8, 119.6, -113.0], [-878.8, -1247.1, -750.2]],
 "work": [[4.5], [10.0], [56.8], [21.2], [13.5], [198.8], [39.4], [102.3], [10.7], [37.9], [4.8], [59.1], [203.7], [3.8], [-8.0], [0.3], [22.3], [20.1], [18.6], [52.0]]}

Sum of the work: 871.8 kJ/mol. Energy above the relaxed shape: 925.5 kJ/mol

# O=C(O)/N=C\C=C\c1ccccc1

{"atoms": ["O", "C", "O", "N", "C", "C", "C", "C", "C", "C", "C", "C", "C", "H", "H", "H", "H", "H", "H", "H", "H", "H"],
 "positions": [[1.777, 1.77, -3.349], [1.629, 2.661, -2.521], [0.793, 3.644, -2.787], [2.172, 2.943, -1.321], [2.044, 2.069, -0.44], [0.856, 0.955, -0.283], [0.838, 0.331, 0.727], [-0.197, -0.694, 0.906], [-0.624, -1.142, 2.289], [-1.461, -2.261, 2.424], [-2.056, -2.636, 1.443], [-1.828, -2.474, -0.047], [-0.826, -1.375, -0.211], [0.384, 3.493, -3.716], [2.689, 2.133, 0.517], [0.471, 0.734, -1.326], [1.285, 0.489, 1.677], [0.033, -0.643, 3.094], [-1.564, -2.55, 3.376], [-2.841, -3.512, 1.628], [-2.412, -2.827, -0.725], [-0.738, -0.945, -1.172]],
 "relaxed_positions": [[1.809, 1.774, -3.409], [1.601, 2.646, -2.605], [0.738, 3.656, -2.809], [2.267, 2.809, -1.391], [1.982, 2.037, -0.413], [0.964, 1.002, -0.382], [0.737, 0.308, 0.746], [-0.247, -0.757, 0.931], [-0.531, -1.192, 2.229], [-1.472, -2.188, 2.457], [-2.135, -2.772, 1.385], [-1.851, -2.357, 0.085], [-0.915, -1.36, -0.142], [0.376, 3.519, -3.692], [2.558, 2.178, 0.499], [0.403, 0.815, -1.289], [1.325, 0.559, 1.623], [-0.012, -0.738, 3.063], [-1.683, -2.509, 3.467], [-2.864, -3.551, 1.557], [-2.356, -2.818, -0.751], [-0.692, -1.06, -1.156]],
 "forces": [[80.5, 19.5, 160.1], [-173.3, -19.0, -305.2], [-216.2, 122.9, -250.4], [211.1, -79.1, -12.4], [-147.4, -200.7, 403.4], [467.7, 827.7, -1267.2], [-312.3, -681.9, 972.7], [-256.5, -327.6, 212.1], [415.3, 210.9, -285.7], [646.5, 687.6, 619.8], [-828.1, -869.3, -1197.5], [606.2, 655.8, 834.5], [-230.9, -165.7, 134.9], [114.6, 14.6, 223.4], [-100.8, 10.4, -136.0], [-23.6, 11.9, 174.5], [109.7, 74.5, 26.5], [-147.7, -104.4, -84.9], [-96.4, -142.7, 309.5], [141.0, 170.4, -35.8], [-318.4, -219.5, -397.2], [59.2, 3.8, -99.4]],
 "work": [[-3.5], [15.4], [9.4], [15.8], [13.2], [107.4], [32.9], [19.4], [22.6], [31.8], [126.5], [86.5], [13.7], [2.4], [8.1], [4.5], [4.1], [9.6], [16.9], [-3.7], [-4.7], [0.3]]}

Sum of the work: 528.6 kJ/mol. Energy above the relaxed shape: 527.1 kJ/mol

# C=CCO/C=C/c1ccco1

{"atoms": ["C", "C", "C", "O", "C", "C", "C", "C", "C", "C", "O", "H", "H", "H", "H", "H", "H", "H", "H", "H", "H"],
 "positions": [[2.272, -2.154, 3.078], [2.715, -1.56, 1.995], [1.827, -0.815, 0.981], [0.492, -0.903, 1.399], [-0.424, -0.353, 0.622], [-0.204, 0.364, -0.537], [-1.195, 0.93, -1.339], [-1.177, 1.66, -2.447], [-2.551, 2.002, -2.744], [-3.309, 1.442, -1.792], [-2.511, 0.832, -0.897], [2.968, -2.625, 3.761], [1.283, -2.184, 3.358], [3.798, -1.49, 1.72], [1.948, -1.299, 0.022], [2.145, 0.209, 0.934], [-1.378, -0.461, 1.018], [0.854, 0.468, -0.929], [-0.338, 1.914, -3.063], [-2.905, 2.55, -3.59], [-4.34, 1.428, -1.617]],
 "relaxed_positions": [[2.292, -2.146, 3.098], [2.717, -1.535, 1.996], [1.843, -0.839, 1.008], [0.493, -0.921, 1.417], [-0.41, -0.324, 0.61], [-0.166, 0.336, -0.532], [-1.217, 0.94, -1.319], [-1.185, 1.66, -2.475], [-2.542, 2.0, -2.778], [-3.292, 1.464, -1.787], [-2.503, 0.813, -0.887], [2.993, -2.627, 3.764], [1.244, -2.175, 3.353], [3.774, -1.515, 1.755], [1.956, -1.294, 0.018], [2.137, 0.213, 0.92], [-1.412, -0.435, 0.997], [0.833, 0.452, -0.924], [-0.303, 1.914, -3.035], [-2.905, 2.566, -3.617], [-4.346, 1.453, -1.581]],
 "forces": [[197.4, -53.4, 61.3], [50.7, 135.6, -186.3], [72.8, -132.7, 125.6], [49.2, -46.9, 65.3], [79.5, 176.1, -253.3], [267.7, -166.6, 163.3], [-208.1, 13.5, 93.8], [-64.8, 95.7, -172.8], [56.2, 8.7, -65.4], [110.6, 33.0, -11.1], [54.7, -90.3, 68.4], [1.2, 0.5, -11.4], [-200.4, 3.7, 28.5], [-99.6, -27.5, 45.0], [0.3, 3.4, -46.9], [12.5, 63.5, -18.3], [-151.6, -21.3, 51.6], [-145.3, -8.5, 52.2], [24.0, 2.5, 6.0], [-6.1, 17.9, -23.1], [-100.7, -7.0, 27.7]],
 "work": [[2.4], [1.7], [3.9], [1.0], [4.6], [7.8], [3.3], [2.7], [1.4], [1.3], [1.4], [0.0], [3.9], [2.3], [0.1], [0.2], [1.8], [1.7], [0.5], [0.5], [0.7]]}

Sum of the work: 43.1 kJ/mol. Energy above the relaxed shape: 43.1 kJ/mol

# COc1ccc(CC(=O)C[C@H](O)CC#N)cc1

{"atoms": ["C", "O", "C", "C", "C", "C", "C", "C", "O", "C", "C", "O", "C", "C", "N", "C", "C", "H", "H", "H", "H", "H", "H", "H", "H", "H", "H", "H", "H", "H", "H", "H"],
 "positions": [[2.729, -2.648, 2.728], [2.76, -1.128, 2.672], [2.003, -0.691, 1.462], [1.923, -1.401, 0.222], [1.412, -0.924, -0.789], [1.215, 0.479, -0.835], [0.868, 1.099, -2.087], [-0.609, 0.637, -2.362], [-0.95, -0.081, -3.223], [-1.702, 1.355, -1.255], [-2.569, 0.279, -0.735], [-3.463, -0.29, -1.779], [-3.424, 0.863, 0.225], [-2.787, 1.25, 1.414], [-2.384, 1.588, 2.366], [1.459, 1.266, 0.232], [1.965, 0.755, 1.4], [3.435, -2.799, 2.359], [2.988, -2.542, 3.777], [1.856, -2.905, 2.814], [2.071, -2.454, 0.496], [1.269, -1.478, -1.594], [1.277, 0.811, -3.14], [0.842, 2.138, -2.128], [-2.262, 1.879, -1.786], [-1.133, 1.79, -0.626], [-1.966, -0.733, -0.38], [-2.741, -0.66, -2.364], [-4.087, 1.557, -0.092], [-4.188, -0.2, 0.695], [1.496, 2.368, 0.14], [2.032, 1.272, 2.29]],
 "relaxed_positions": [[2.706, -2.457, 2.901], [2.544, -1.06, 2.75], [2.142, -0.612, 1.534], [1.916, -1.43, 0.429], [1.502, -0.858, -0.772], [1.316, 0.515, -0.895], [0.796, 1.094, -2.191], [-0.636, 0.645, -2.349], [-0.957, -0.192, -3.173], [-1.652, 1.213, -1.382], [-2.515, 0.105, -0.782], [-3.326, -0.51, -1.754], [-3.476, 0.648, 0.272], [-2.763, 1.248, 1.397], [-2.162, 1.728, 2.26], [1.544, 1.317, 0.225], [1.953, 0.766, 1.427], [3.466, -2.842, 2.221], [3.026, -2.61, 3.926], [1.765, -2.982, 2.731], [2.051, -2.498, 0.487], [1.319, -1.5, -1.626], [1.366, 0.744, -3.049], [0.835, 2.183, -2.15], [-2.299, 1.898, -1.937], [-1.149, 1.771, -0.593], [-1.856, -0.629, -0.304], [-2.754, -0.69, -2.511], [-4.128, 1.394, -0.181], [-4.101, -0.167, 0.632], [1.398, 2.388, 0.157], [2.125, 1.383, 2.297]],
 "forces": [[-813.4, 1092.7, 1236.0], [-304.9, -41.4, -368.7], [368.3, 333.3, 126.0], [287.4, -525.6, 1117.9], [-258.0, 633.9, -435.6], [85.5, -98.4, -108.4], [-238.0, -186.0, -452.0], [-22.3, 375.7, 344.0], [-72.0, -180.3, -160.5], [336.0, -877.3, -289.7], [116.8, -447.3, -177.5], [264.4, 33.2, -2.7], [-285.8, -572.5, 418.8], [-291.6, -193.3, -648.9], [377.3, 288.5, 826.1], [102.3, 220.1, 69.9], [-159.9, -434.1, -26.9], [1723.2, -597.8, -1078.3], [41.7, -127.0, 60.5], [-856.5, -358.5, -87.6], [11.9, 0.0, -129.3], [-74.6, -212.7, -357.6], [44.2, -8.7, 213.1], [8.1, 184.7, 53.3], [-446.9, 503.8, -443.9], [333.7, 302.0, 442.5], [-113.8, 278.5, -14.5], [-157.5, 43.2, 18.8], [-190.6, 207.3, -132.3], [175.5, 308.9, -142.1], [-48.1, -67.0, -17.5], [57.6, 122.1, 147.1]],
 "work": [[220.6], [17.1], [43.3], [122.3], [5.6], [5.8], [32.5], [4.0], [6.2], [89.1], [46.2], [14.4], [78.8], [2.2], [18.3], [9.7], [-1.8], [114.0], [9.6], [56.4], [0.5], [6.2], [12.0], [3.5], [46.6], [1.8], [7.7], [-1.0], [-7.1], [17.2], [1.5], [10.0]]}

Sum of the work: 993.4 kJ/mol. Energy above the relaxed shape: 986.7 kJ/mol